**Enthalpies of isomers (calculated, isolated molecules, 298.15 K)**

**C12H12N2 (±3 kJ/mol)**

isomer	ΔH relative to the lowest isomer listed (kJ/mol)
NCc1ccc(-c2ccccc2)cn1	39.2
Nc1ccc(Cc2ccccc2)nc1	29.6
Nc1ccc(Cc2ccccc2)cn1	9.1
Nc1cccc(Cc2ccccc2)n1	0.0

**C8H9NO2 (±2 kJ/mol)**

isomer	ΔH relative to the lowest isomer listed (kJ/mol)
c1cc(C2COOC2)ccn1	151.1
c1coc([C@H]2N[C@@H]2[C@@H]2CO2)c1	143.7
C=CC/C(=N/O)c1ccco1	120.7
CO[C@H]1O[C@@H]1c1ccncc1	18.1
O[C@H]1N[C@@H]1Oc1ccccc1	0.1
C=CCC(=O)O[C@H](C#N)C=C	0.0

**C8H8ClN (±0.8 kJ/mol)**

isomer	ΔH relative to the lowest isomer listed (kJ/mol)
Cl[C@H]1C[C@H]1c1ccncc1	2.2
Cl[C@H]1C[C@@H]1c1ccncc1	0.0

**C15H15FS (±1.1 kJ/mol)**

isomer	ΔH relative to the lowest isomer listed (kJ/mol)
Fc1ccc([C@H]2CC[C@H](c3cccs3)C2)cc1	0.3
Fc1ccc([C@H]2CC[C@@H](c3cccs3)C2)cc1	0.0

**C7H14FNO3 (±0.9 kJ/mol)**

isomer	ΔH relative to the lowest isomer listed (kJ/mol)
CO[C@]1(F)CCC[C@@]1(CO)NO	6.0
CO[C@]1(F)CCC[C@]1(CO)NO	0.0

**C13H11N5O4S (±4 kJ/mol)**

isomer	ΔH relative to the lowest isomer listed (kJ/mol)
COC(=O)c1ccnnc1Oc1c(SC)cc2nn[nH]c2c1O	142.4
COC(=O)c1cc(/C=N/O)c(NC(=O)c2cncnn2)cc1S	118.8
O=C(Nc1cn[nH]c1)c1cnccc1NS(=O)(=O)c1ccoc1	55.8
COC(=O)c1nc2nc(S(=O)(=O)c3cnccn3)c(C)cc2[nH]1	0.0

**C4H6F3NO2 (±1.9 kJ/mol)**

isomer	ΔH relative to the lowest isomer listed (kJ/mol)
CNC(=O)COC(F)(F)F	45.7
COC(=O)NCC(F)(F)F	19.4
N[C@H](CC(=O)O)C(F)(F)F	0.0

**C14H14N2 (±3 kJ/mol)**

isomer	ΔH relative to the lowest isomer listed (kJ/mol)
C#CN1CNC[C@H](C#Cc2ccccc2)C1	405.6
C#Cc1cnn(CCc2ccccc2C)c1	218.2
C(#CC1CCCC1)c1cccc2[nH]ncc12	193.9
c1ccc(Cc2ccc(C3CC3)nn2)cc1	185.7
c1ccc(Cc2cnc(C3CC3)cn2)cc1	112.7
c1ccc(Cc2ncc(C3CC3)cn2)cc1	105.7
c1ccc(Cc2cnc(C3CC3)nc2)cc1	98.8
c1ccc(Cc2ccnc(C3CC3)n2)cc1	85.6
NCc1cccc(/C=N/c2ccccc2)c1	59.8
Cc1cc(C2CC2)nc(-c2ccccc2)n1	51.9
CC(C)(C)c1ccc2ccc(C#N)nc2c1	7.7
CC(C)(C)c1cnc2ccc(C#N)cc2c1	0.0